## Calculated geometry and vibrations (gas phase, Å, at the energy minimum)

### O=[N+]([O-])[C@H]1CNC[C@H](SCF)C1, C6H11FN2O2S

Vibrational wavenumbers, cm⁻¹: 17, 20, 71, 105, 143, 186, 205, 239, 279, 326, 355, 394, 446, 501, 533, 608, 704, 719, 767, 770, 798, 890, 896, 918, 945, 954, 973, 1015, 1021, 1067, 1134, 1139, 1169, 1199, 1239, 1271, 1278, 1305, 1319, 1348, 1350, 1357, 1374, 1396, 1400, 1418, 1478, 1487, 1492, 1506, 1507, 1607, 3024, 3043, 3052, 3061, 3069, 3105, 3110, 3124, 3128, 3142, 3524
Zero-point energy: 115.8 kcal/mol
Entropy at 298.15 K (vibrations below 60 cm^-1 counted as 60): 454.3 J/(mol K)
Rotational constants (GHz): 1.796, 0.434, 0.405

23
C6H11FN2O2S
H 0.17 0.42 -1.92
F 2.85 -1.57 1.63
H 0.39 2.65 -0.92
C -1.26 -0.36 -0.48
H -0.61 0.66 1.99
H 0.98 -0.08 2.14
H 1.68 1.06 0.23
C 1.96 -2.47 1.06
N 0.81 1.36 0.66
C -0.10 1.87 -0.34
H -1.59 -1.16 -1.14
S 1.06 -1.78 -0.31
C -0.62 0.77 -1.27
H 1.27 -2.79 1.84
H -0.96 2.32 0.17
H 2.53 -3.31 0.68
H -2.13 0.03 0.04
C 0.24 0.26 1.43
O -2.74 1.62 -1.75
H -0.78 -1.63 1.20
O -1.25 1.66 -3.32
C -0.27 -0.89 0.57
N -1.63 1.38 -2.19

### O=[N+]([O-])[C@H]1CNC[C@H]1CSc1nccc2n[nH]nc12, C10H12N6O2S

Vibrational wavenumbers, cm⁻¹: 28, 32, 72, 104, 117, 127, 140, 163, 181, 214, 230, 238, 296, 310, 347, 387, 422, 477, 490, 545, 590, 605, 621, 645, 652, 661, 724, 724, 754, 795, 801, 810, 824, 862, 868, 888, 907, 947, 959, 982, 989, 1017, 1024, 1032, 1068, 1094, 1136, 1170, 1179, 1180, 1223, 1225, 1230, 1241, 1274, 1287, 1293, 1328, 1336, 1349, 1353, 1378, 1400, 1406, 1424, 1441, 1454, 1482, 1486, 1504, 1511, 1519, 1586, 1602, 1642, 3037, 3050, 3056, 3063, 3109, 3129, 3142, 3160, 3199, 3230, 3550, 3651
Zero-point energy: 149.8 kcal/mol
Entropy at 298.15 K (vibrations below 60 cm^-1 counted as 60): 528.2 J/(mol K)
Rotational constants (GHz): 0.783, 0.220, 0.187

31
C10H12N6O2S
C 0.90 -0.18 1.60
H -1.35 -0.55 -4.07
H 1.95 3.48 2.43
H -0.17 -2.12 -3.13
N 0.96 -0.51 4.10
H 0.61 -2.86 -0.83
C -0.89 -1.38 -1.20
C 1.47 1.51 3.27
C 1.66 2.46 2.24
H -2.49 1.01 -2.89
H 1.54 2.64 0.11
H 1.27 -1.23 -0.93
N -0.09 0.91 -1.95
O -0.11 2.12 -1.76
C 1.44 1.99 0.97
C -1.12 -1.96 -2.62
S 0.45 -1.83 1.24
N 1.07 0.70 0.65
N 1.58 1.61 4.61
C 0.43 -1.82 -0.57
H 1.26 0.15 5.98
C -2.32 0.06 -2.40
O 0.72 0.34 -2.67
H -3.24 -0.23 -1.89
H -1.69 -1.74 -0.56
N -1.93 -0.97 -3.36
H -1.63 -2.91 -2.55
N 1.27 0.39 5.00
H -1.46 0.62 -0.44
C -1.20 0.11 -1.35
C 1.09 0.19 2.96

### O=[N+]([O-])[C@H]1CNCO1, C3H6N2O3

Vibrational wavenumbers, cm⁻¹: 56, 116, 209, 304, 331, 438, 617, 696, 738, 838, 866, 896, 904, 961, 1002, 1013, 1133, 1146, 1182, 1213, 1292, 1312, 1332, 1341, 1402, 1418, 1498, 1502, 1540, 1618, 3076, 3077, 3153, 3155, 3156, 3526
Zero-point energy: 68.7 kcal/mol
Entropy at 298.15 K (vibrations below 60 cm^-1 counted as 60): 348.8 J/(mol K)
Rotational constants (GHz): 4.169, 1.728, 1.644

14
C3H6N2O3
C 0.70 -0.59 -0.25
H 1.24 -1.43 -0.67
H -1.19 0.87 -1.93
C -0.67 1.09 -1.00
O 1.41 0.93 1.41
H -0.54 2.16 -0.87
C -0.74 -0.84 0.18
H -0.83 -1.29 1.17
O 2.09 -1.13 1.55
H -1.21 -1.49 -0.56
N -1.33 0.49 0.12
N 1.49 -0.22 1.00
O 0.65 0.47 -1.11
H -1.07 0.99 0.96

### O=[N+]([O-])[C@H]1CNCc2c[nH]c(C(F)(F)F)c21, C8H8F3N3O2

Vibrational wavenumbers, cm⁻¹: 19, 49, 54, 91, 115, 122, 204, 217, 289, 321, 337, 351, 400, 413, 463, 500, 520, 539, 564, 601, 641, 678, 711, 743, 761, 764, 783, 827, 866, 882, 946, 974, 982, 1010, 1100, 1120, 1159, 1164, 1177, 1209, 1225, 1234, 1277, 1295, 1327, 1355, 1357, 1379, 1389, 1410, 1460, 1484, 1494, 1519, 1521, 1565, 1608, 1648, 3030, 3051, 3100, 3110, 3130, 3268, 3516, 3672
Zero-point energy: 108.8 kcal/mol
Entropy at 298.15 K (vibrations below 60 cm^-1 counted as 60): 484.9 J/(mol K)
Rotational constants (GHz): 0.786, 0.488, 0.354

24
C8H8F3N3O2
H 1.08 0.08 2.49
C 0.99 -0.94 -0.09
N -1.28 1.17 1.49
F -2.81 0.69 -1.08
H -0.78 -2.47 -2.26
H 1.37 -2.93 -1.04
C -0.09 -0.05 -0.31
N 1.72 0.45 1.80
H 1.80 1.93 0.36
C -0.22 1.24 0.41
H 2.38 -1.49 1.45
N -0.36 -1.82 -1.62
O -1.35 0.14 2.14
H 0.94 2.38 1.83
H 2.98 -0.29 0.33
C -2.15 -0.12 -1.90
C 0.79 -2.03 -0.91
C 1.11 1.57 1.12
F -2.96 -1.13 -2.25
H -0.54 2.07 -0.22
C 2.09 -0.62 0.87
F -1.90 0.57 -3.02
O -1.93 2.18 1.68
C -0.91 -0.62 -1.26

### O=[N+]([O-])[C@H]1CO[C@H](F)[C@@H]1O[C@@H]1CCCC[C@@H]2COCC[C@@H]2N1, C14H23FN2O5

Vibrational wavenumbers, cm⁻¹: 26, 41, 52, 70, 76, 106, 115, 129, 146, 162, 165, 224, 230, 258, 265, 272, 293, 307, 332, 364, 376, 417, 428, 439, 472, 495, 523, 529, 538, 598, 624, 659, 676, 687, 710, 763, 769, 799, 829, 838, 870, 887, 890, 919, 934, 940, 956, 975, 980, 1012, 1018, 1029, 1034, 1053, 1069, 1078, 1088, 1098, 1119, 1127, 1138, 1148, 1160, 1177, 1184, 1185, 1199, 1216, 1228, 1249, 1262, 1268, 1274, 1281, 1290, 1295, 1311, 1324, 1331, 1343, 1349, 1356, 1368, 1371, 1378, 1382, 1383, 1391, 1398, 1400, 1402, 1416, 1420, 1427, 1435, 1443, 1481, 1489, 1493, 1497, 1502, 1505, 1513, 1514, 1521, 1611, 2972, 2988, 3000, 3010, 3014, 3024, 3028, 3032, 3034, 3044, 3054, 3063, 3072, 3074, 3082, 3094, 3097, 3098, 3114, 3145, 3149, 3172, 3557
Zero-point energy: 241.7 kcal/mol
Entropy at 298.15 K (vibrations below 60 cm^-1 counted as 60): 599.6 J/(mol K)
Rotational constants (GHz): 0.440, 0.204, 0.160

45
C14H23FN2O5
H -0.92 0.50 2.54
C -1.51 -1.53 2.93
H 0.58 -0.63 -1.43
H -0.13 -3.22 1.62
H -1.26 1.04 -0.05
H -2.68 0.36 -3.30
H 2.28 0.24 -0.04
C 3.59 2.69 0.84
C -1.37 -0.34 2.00
C -1.12 -3.03 1.20
H 3.77 3.74 0.58
H -0.82 1.79 -2.55
H -0.27 -2.32 -0.60
H -3.19 -1.73 -2.60
H -2.72 0.65 -1.59
C 3.64 1.50 -1.08
H -2.83 -2.81 -0.63
F 3.57 2.55 -1.96
C -1.03 -1.96 0.11
O 0.66 2.53 2.33
N 1.50 1.81 1.81
O 1.28 1.28 -1.53
C -2.17 0.12 -2.37
H -0.53 -1.78 3.37
O 1.89 0.75 2.27
C 0.18 0.38 -1.34
C -2.36 -1.83 -0.65
O 4.40 1.85 0.02
H 1.52 3.13 0.22
C -0.76 0.70 -2.49
O -2.01 -2.66 2.24
C 2.13 2.30 0.55
N -0.40 0.52 -0.04
H -1.50 -3.97 0.78
C 2.25 1.22 -0.53
H -2.36 -0.02 1.67
H 3.88 2.52 1.87
H -1.45 -1.91 -2.62
H 4.12 0.67 -1.59
H 0.49 -0.92 1.16
H -2.21 -1.33 3.73
H -3.04 -1.17 -0.11
C -2.28 -1.38 -2.12
H -0.29 0.37 -3.41
C -0.51 -0.68 0.79

### O=[N+]([O-])[C@H]1CO[C@@H](F)[C@H]1O[C@H]1CCCC[C@@H]2COCC[C@@H]2N1, C14H23FN2O5

Vibrational wavenumbers, cm⁻¹: 20, 29, 46, 63, 66, 91, 111, 131, 147, 169, 193, 200, 215, 246, 281, 293, 310, 326, 344, 356, 408, 415, 449, 461, 469, 474, 516, 537, 547, 559, 599, 608, 632, 662, 726, 767, 787, 800, 827, 838, 864, 887, 890, 899, 915, 934, 944, 978, 983, 985, 1004, 1028, 1037, 1046, 1054, 1068, 1080, 1086, 1106, 1130, 1137, 1151, 1158, 1167, 1177, 1189, 1201, 1227, 1240, 1243, 1250, 1269, 1281, 1290, 1303, 1315, 1318, 1319, 1327, 1337, 1354, 1368, 1369, 1377, 1379, 1384, 1387, 1389, 1394, 1403, 1405, 1406, 1410, 1423, 1424, 1436, 1478, 1481, 1490, 1494, 1502, 1505, 1508, 1528, 1528, 1617, 2941, 2965, 3016, 3022, 3024, 3025, 3032, 3048, 3050, 3059, 3065, 3068, 3074, 3090, 3093, 3098, 3099, 3105, 3106, 3123, 3133, 3172, 3590
Zero-point energy: 241.6 kcal/mol
Entropy at 298.15 K (vibrations below 60 cm^-1 counted as 60): 601.8 J/(mol K)
Rotational constants (GHz): 0.437, 0.190, 0.165

45
C14H23FN2O5
C -3.39 -1.33 -0.25
H 2.68 2.89 2.50
C 1.12 0.91 0.13
C -2.25 -0.47 -0.86
C 2.27 1.33 1.06
H -0.65 0.79 1.23
H 2.00 0.09 2.79
H 1.51 0.22 -0.61
H -3.23 0.59 -2.49
C 0.80 -2.07 0.24
C -0.33 -1.07 0.45
H 2.27 -3.16 1.31
H 3.66 0.56 2.47
O 1.40 3.62 1.13
H 3.36 -1.04 0.33
O -1.00 -1.08 -0.84
C 2.74 0.21 1.99
F -2.88 -2.55 0.14
H -0.05 4.16 -0.17
C -3.64 -1.53 -2.49
H -3.08 -2.45 -2.63
O -1.32 -1.31 -3.93
O -0.91 0.72 -3.28
H -4.38 -1.42 -3.28
C 0.59 2.14 -0.60
H 1.30 -1.84 -0.71
C -2.71 -0.34 -2.33
H 3.10 1.65 0.43
H -3.89 -0.90 0.61
H 1.04 2.21 2.59
H 1.32 -2.11 2.34
C 1.84 2.52 1.91
H -1.03 -1.46 1.19
H 3.81 -1.62 1.90
C 0.26 3.26 0.36
N 0.10 0.20 0.89
N -1.55 -0.32 -3.26
O -4.34 -1.51 -1.24
H 1.36 2.50 -1.29
C 1.83 -2.16 1.37
H -2.22 0.52 -0.38
H -0.28 1.87 -1.20
C 2.99 -1.16 1.35
H 0.33 -3.04 0.09
H -0.55 2.98 1.04